Dissociation curves of COC=N and S (hydrogen sulfide), N···S, calculated (gas phase, molecules kept rigid in the shapes that they have in contact, zero with the same shapes far apart, ±0.1 kcal/mol):

{"distance_angstrom": 3.15, "interaction_energy_kcal_per_mol": -2.0}
{"distance_angstrom": 3.35, "interaction_energy_kcal_per_mol": -3.8}
{"distance_angstrom": 3.55, "interaction_energy_kcal_per_mol": -4.2}
{"distance_angstrom": 3.75, "interaction_energy_kcal_per_mol": -4.0}
{"distance_angstrom": 3.95, "interaction_energy_kcal_per_mol": -3.5}
{"distance_angstrom": 4.25, "interaction_energy_kcal_per_mol": -2.7}
{"distance_angstrom": 4.55, "interaction_energy_kcal_per_mol": -2.0}
{"distance_angstrom": 5.05, "interaction_energy_kcal_per_mol": -1.2}
{"distance_angstrom": 5.55, "interaction_energy_kcal_per_mol": -0.7}
{"distance_angstrom": 6.55, "interaction_energy_kcal_per_mol": -0.3}
{"distance_angstrom": 7.55, "interaction_energy_kcal_per_mol": -0.1}
{"distance_angstrom": 9.55, "interaction_energy_kcal_per_mol": 0.0}